Calculated bond dissociation enthalpies (isolated molecules, 298.15 K, machine-learned potential, ±2 kJ/mol):

**CCc1cccc2cc(OC(C)=O)[nH]c12**

bond	radicals formed	bond dissociation enthalpy (kJ/mol)
C-O	CCc1cccc2cc([O])[nH]c12 + C[C]=O	245
C-C	[CH3] + [CH2]c1cccc2cc(OC(C)=O)[nH]c12	321
C-H	C[CH]c1cccc2cc(OC(C)=O)[nH]c12 + [H]	364
N-H	CCc1cccc2c1[N]C(OC(C)=O)=C2 + [H]	370
C-C	CCc1cccc2cc(O[C]=O)[nH]c12 + [CH3]	400
C-H	[CH2]C(=O)Oc1cc2cccc(CC)c2[nH]1 + [H]	410
C-H	[CH2]Cc1cccc2cc(OC(C)=O)[nH]c12 + [H]	423
C-C	[CH2]C + CC(=O)Oc1cc2ccc[c]c2[nH]1	434
C-O	CCc1cccc2c[c][nH]c12 + CC([O])=O	446
C-H	CCc1c[c]cc2cc(OC(C)=O)[nH]c12 + [H]	472
C-H	CCc1[c]ccc2cc(OC(C)=O)[nH]c12 + [H]	473
C-H	CCc1cc[c]c2cc(OC(C)=O)[nH]c12 + [H]	474
C-H	CCc1cccc2[c]c(OC(C)=O)[nH]c12 + [H]	506

**CS(=O)C1CC(=O)NC1=O**

bond	radicals formed	bond dissociation enthalpy (kJ/mol)
C-S	C[S]=O + O=C1[CH]CC(=O)N1	197
C-S	[CH3] + O=[S]C1CC(=O)NC1=O	234
C-H	CS(=O)[C]1CC(=O)NC1=O + [H]	389
C-H	CS(=O)C1[CH]C(=O)NC1=O + [H]	399
C-H	[CH2]S(=O)C1CC(=O)NC1=O + [H]	427
N-H	CS(=O)C1CC(=O)[N]C1=O + [H]	514